**Calculated torsional energies (gas phase, the rest relaxed at each angle, atoms numbered as in the SMILES, hydrogens last, ±0.1 kcal/mol)**

C#CC[C@@H](F)N=O

| C2-C3-C4-F5 angle (degrees) | torsional energy (kcal/mol) |
| --- | --- |
| 0 | 4.7 |
| 15 | 4.0 |
| 30 | 2.4 |
| 45 | 0.8 |
| 60 | 0.0 |
| 75 | 0.2 |
| 90 | 1.1 |
| 105 | 2.2 |
| 120 | 2.9 |
| 135 | 2.3 |
| 150 | 1.2 |
| 165 | 0.3 |
| 180 | 0.1 |
| 195 | 0.9 |
| 210 | 2.4 |
| 225 | 3.8 |
| 240 | 4.4 |
| 255 | 3.8 |
| 270 | 2.4 |
| 285 | 1.2 |
| 300 | 0.7 |
| 315 | 1.2 |
| 330 | 2.5 |
| 345 | 3.9 |

C#CCCCBr

| C2-C3-C4-C5 angle (degrees) | torsional energy (kcal/mol) |
| --- | --- |
| 0 | 4.0 |
| 15 | 3.4 |
| 30 | 2.0 |
| 45 | 0.6 |
| 60 | 0.0 |
| 75 | 0.4 |
| 90 | 1.5 |
| 105 | 2.8 |
| 120 | 3.5 |
| 135 | 3.0 |
| 150 | 2.0 |
| 165 | 1.0 |
| 180 | 0.6 |
| 195 | 1.0 |
| 210 | 2.0 |
| 225 | 3.0 |
| 240 | 3.5 |
| 255 | 2.8 |
| 270 | 1.5 |
| 285 | 0.4 |
| 300 | 0.0 |
| 315 | 0.6 |
| 330 | 2.0 |
| 345 | 3.4 |

c1ccc(CC2CCCC2)cc1

| C3-C4-C5-C6 angle (degrees) | torsional energy (kcal/mol) |
| --- | --- |
| 0 | 1.9 |
| 15 | 1.5 |
| 30 | 1.2 |
| 45 | 0.8 |
| 60 | 0.3 |
| 75 | 0.0 |
| 90 | 0.1 |
| 105 | 0.0 |
| 120 | 0.3 |
| 135 | 0.8 |
| 150 | 1.2 |
| 165 | 1.5 |
| 180 | 1.9 |
| 195 | 1.5 |
| 210 | 1.2 |
| 225 | 0.8 |
| 240 | 0.3 |
| 255 | 0.0 |
| 270 | 0.1 |
| 285 | 0.0 |
| 300 | 0.3 |
| 315 | 0.8 |
| 330 | 1.2 |
| 345 | 1.5 |

CC(=O)/C=C(/C)O

| C1-C2-C4-C5 angle (degrees) | torsional energy (kcal/mol) |
| --- | --- |
| 0 | 11.3 |
| 15 | 11.5 |
| 30 | 12.4 |
| 45 | 13.8 |
| 60 | 15.6 |
| 75 | 16.8 |
| 90 | 16.4 |
| 105 | 12.6 |
| 120 | 8.3 |
| 135 | 4.7 |
| 150 | 1.9 |
| 165 | 0.3 |
| 180 | 0.0 |
| 195 | 0.3 |
| 210 | 1.9 |
| 225 | 4.7 |
| 240 | 8.3 |
| 255 | 12.6 |
| 270 | 16.4 |
| 285 | 16.8 |
| 300 | 15.6 |
| 315 | 13.8 |
| 330 | 12.4 |
| 345 | 11.5 |

CC(=O)Oc1cccnc1

| C2-O4-C5-C6 angle (degrees) | torsional energy (kcal/mol) |
| --- | --- |
| 0 | 0.9 |
| 15 | 0.8 |
| 30 | 0.4 |
| 45 | 0.1 |
| 60 | 0.0 |
| 75 | 0.2 |
| 90 | 0.4 |
| 105 | 0.4 |
| 120 | 0.3 |
| 135 | 0.5 |
| 150 | 1.0 |
| 165 | 1.5 |
| 180 | 1.8 |
| 195 | 1.5 |
| 210 | 1.0 |
| 225 | 0.5 |
| 240 | 0.3 |
| 255 | 0.4 |
| 270 | 0.4 |
| 285 | 0.2 |
| 300 | 0.0 |
| 315 | 0.1 |
| 330 | 0.4 |
| 345 | 0.8 |